**Bond dissociation enthalpy by substituent (calculated, isolated molecules, 298.15 K, ±0.5 kcal/mol)**

{"substituent": "acetoxy", "molecule": "CC(=O)OC(CC=O)CCc1ccccc1", "product": "CC(=O)OC([CH]C=O)CCc1ccccc1 + [H]", "bond_dissociation_enthalpy_kcal_per_mol": 92.2}
{"substituent": "hydroxy", "molecule": "O=CCC(O)CCc1ccccc1", "product": "O=C[CH]C(O)CCc1ccccc1 + [H]", "bond_dissociation_enthalpy_kcal_per_mol": 92.5}
{"substituent": "H", "molecule": "O=CCCCCc1ccccc1", "product": "O=C[CH]CCCc1ccccc1 + [H]", "bond_dissociation_enthalpy_kcal_per_mol": 90.4}
{"substituent": "silyl", "molecule": "O=CCC([SiH3])CCc1ccccc1", "product": "O=C[CH]C([SiH3])CCc1ccccc1 + [H]", "bond_dissociation_enthalpy_kcal_per_mol": 87.6}
{"substituent": "2-oxopropyl", "molecule": "CC(=O)CC(CC=O)CCc1ccccc1", "product": "CC(=O)CC([CH]C=O)CCc1ccccc1 + [H]", "bond_dissociation_enthalpy_kcal_per_mol": 90.4}
{"substituent": "amino", "molecule": "NC(CC=O)CCc1ccccc1", "product": "NC([CH]C=O)CCc1ccccc1 + [H]", "bond_dissociation_enthalpy_kcal_per_mol": 92.1}

{"substituent": "methyl", "molecule": "CC(=O)OC(C)CC#N", "product": "C[C](CC#N)OC(C)=O + [H]", "bond_dissociation_enthalpy_kcal_per_mol": 100.0}
{"substituent": "H", "molecule": "CC(=O)OCCC#N", "product": "CC(=O)O[CH]CC#N + [H]", "bond_dissociation_enthalpy_kcal_per_mol": 99.6}
{"substituent": "benzyl", "molecule": "CC(=O)OC(CC#N)Cc1ccccc1", "product": "CC(=O)O[C](CC#N)Cc1ccccc1 + [H]", "bond_dissociation_enthalpy_kcal_per_mol": 100.5}
{"substituent": "2-furyl", "molecule": "CC(=O)OC(CC#N)c1ccco1", "product": "CC(=O)O[C](CC#N)c1ccco1 + [H]", "bond_dissociation_enthalpy_kcal_per_mol": 87.0}
{"substituent": "dimethylamino", "molecule": "CC(=O)OC(CC#N)N(C)C", "product": "CC(=O)O[C](CC#N)N(C)C + [H]", "bond_dissociation_enthalpy_kcal_per_mol": 97.9}
{"substituent": "methylsulfonyl", "molecule": "CC(=O)OC(CC#N)S(C)(=O)=O", "product": "CC(=O)O[C](CC#N)S(C)(=O)=O + [H]", "bond_dissociation_enthalpy_kcal_per_mol": 99.9}
{"substituent": "cyclopropyl", "molecule": "CC(=O)OC(CC#N)C1CC1", "product": "CC(=O)O[C](CC#N)C1CC1 + [H]", "bond_dissociation_enthalpy_kcal_per_mol": 98.6}
{"substituent": "carboxy", "molecule": "CC(=O)OC(CC#N)C(=O)O", "product": "CC(=O)O[C](CC#N)C(=O)O + [H]", "bond_dissociation_enthalpy_kcal_per_mol": 93.8}

{"substituent": "2-oxopropyl", "molecule": "CC(=O)CCC(Cl)CC(=O)O", "product": "CC(=O)C[CH]C(Cl)CC(=O)O + [H]", "bond_dissociation_enthalpy_kcal_per_mol": 100.0}
{"substituent": "carboxy", "molecule": "O=C(O)CC(Cl)CC(=O)O", "product": "O=C(O)[CH]C(Cl)CC(=O)O + [H]", "bond_dissociation_enthalpy_kcal_per_mol": 96.1}
{"substituent": "4-pyridyl", "molecule": "O=C(O)CC(Cl)Cc1ccncc1", "product": "O=C(O)CC(Cl)[CH]c1ccncc1 + [H]", "bond_dissociation_enthalpy_kcal_per_mol": 90.6}
{"substituent": "vinyl", "molecule": "C=CCC(Cl)CC(=O)O", "product": "C=C[CH]C(Cl)CC(=O)O + [H]", "bond_dissociation_enthalpy_kcal_per_mol": 87.0}
{"substituent": "H", "molecule": "CC(Cl)CC(=O)O", "product": "[CH2]C(Cl)CC(=O)O + [H]", "bond_dissociation_enthalpy_kcal_per_mol": 102.2}
{"substituent": "trifluoromethyl", "molecule": "O=C(O)CC(Cl)CC(F)(F)F", "product": "O=C(O)CC(Cl)[CH]C(F)(F)F + [H]", "bond_dissociation_enthalpy_kcal_per_mol": 102.1}
{"substituent": "methyl", "molecule": "CCC(Cl)CC(=O)O", "product": "C[CH]C(Cl)CC(=O)O + [H]", "bond_dissociation_enthalpy_kcal_per_mol": 98.2}
{"substituent": "2-hydroxyethyl", "molecule": "O=C(O)CC(Cl)CCCO", "product": "O=C(O)CC(Cl)[CH]CCO + [H]", "bond_dissociation_enthalpy_kcal_per_mol": 96.1}
{"substituent": "dimethylphosphino", "molecule": "CP(C)CC(Cl)CC(=O)O", "product": "CP(C)[CH]C(Cl)CC(=O)O + [H]", "bond_dissociation_enthalpy_kcal_per_mol": 95.7}